**Geometry and vibrations (calculated, isolated molecules, Å, at the energy minimum)**

CC(C)c1ccc([C@@H](C)[C@@H]2CC[C@@H](/C=N\O)C2)cc1C(N)=O, C18H26N2O2

48
CC(C)c1ccc([C@@H](C)[C@@H]2CC[C@@H](/C=N\O)C2)cc1C(N)=O C18H26N2O2
C 0.1705 4.5426 -1.9397
C 1.1207 3.5239 -1.3096
C 2.3716 3.3467 -2.1670
C 0.3905 2.2204 -1.0646
C 0.2404 1.2924 -2.0994
C -0.4309 0.0905 -1.9219
C -0.9905 -0.2384 -0.6879
C -1.6521 -1.5703 -0.4360
C -2.7719 -1.8477 -1.4369
C -0.6285 -2.7285 -0.4323
C -1.1528 -3.9196 0.3832
C -0.7835 -3.5978 1.8505
C 0.2517 -2.4519 1.7895
C 1.4199 -2.6357 2.6989
N 2.2126 -1.7393 3.1410
O 1.8443 -0.4503 2.6872
C 0.6680 -2.4004 0.3092
C -0.8509 0.6805 0.3436
C -0.1731 1.8903 0.1754
C -0.0862 2.8128 1.3535
N 0.2005 2.1953 2.5316
O -0.2807 4.0140 1.2791
H 0.6842 5.4905 -2.1036
H -0.6817 4.7196 -1.2875
H -0.1910 4.1802 -2.9038
H 1.4286 3.9220 -0.3443
H 3.0336 2.5852 -1.7551
H 2.1268 3.0653 -3.1916
H 2.9192 4.2877 -2.2134
H 0.6672 1.5093 -3.0689
H -0.5063 -0.5988 -2.7535
H -2.0994 -1.5189 0.5621
H -2.3829 -1.8653 -2.4551
H -3.5392 -1.0766 -1.3838
H -3.2428 -2.8113 -1.2449
H -0.4237 -3.0076 -1.4690
H -2.2216 -4.0832 0.2532
H -0.6452 -4.8299 0.0630
H -0.3663 -4.4751 2.3452
H -1.6556 -3.2972 2.4289
H -0.2239 -1.5035 2.0389
H 1.6916 -3.6342 3.0243
H 2.5645 0.0838 3.0308
H 1.1147 -1.4461 0.0391
H 1.4000 -3.1877 0.1100
H -1.2921 0.4598 1.3082
H 0.4896 1.2329 2.5713
H 0.2622 2.7697 3.3523

Harmonic vibrations (cm^-1): 24, 34, 50, 51, 54, 73, 86, 103, 121, 141, 150, 166, 175, 223, 230, 238, 248, 262, 268, 282, 303, 333, 350, 360, 372, 391, 409, 428, 435, 457, 481, 551, 556, 571, 579, 609, 650, 667, 683, 724, 737, 749, 760, 800, 807, 833, 852, 879, 885, 897, 912, 920, 926, 932, 935, 948, 976, 981, 993, 999, 1028, 1069, 1076, 1088, 1088, 1109, 1112, 1121, 1131, 1143, 1170, 1189, 1196, 1214, 1235, 1244, 1251, 1273, 1291, 1302, 1311, 1312, 1315, 1329, 1335, 1336, 1340, 1354, 1359, 1379, 1388, 1395, 1400, 1404, 1414, 1419, 1453, 1490, 1491, 1497, 1497, 1504, 1504, 1513, 1516, 1517, 1542, 1616, 1633, 1657, 1708, 1745, 3015, 3028, 3032, 3033, 3038, 3043, 3053, 3063, 3077, 3082, 3095, 3100, 3110, 3112, 3113, 3115, 3119, 3122, 3134, 3158, 3164, 3170, 3194, 3569, 3716, 3833
Zero-point energy: 1094 kJ/mol
Entropy at 298.15 K (vibrations below 60 cm^-1 counted as 60): 653.4 J/(mol K)
Rotational constants (GHz): 0.407, 0.194, 0.158

CC(C)c1ccc([C@@H](C)[C@H]2CC[C@@H](/C=N/O)C2)cc1C(N)=O, C18H26N2O2

48
CC(C)c1ccc([C@@H](C)[C@H]2CC[C@@H](/C=N/O)C2)cc1C(N)=O C18H26N2O2
C -1.8654 0.7037 4.1509
C -0.8633 1.2607 3.1396
C -1.1417 2.7350 2.8548
C -0.8686 0.4183 1.8819
C -1.8455 0.6134 0.9029
C -1.8789 -0.1329 -0.2690
C -0.9200 -1.1140 -0.5217
C -0.8430 -1.8786 -1.8237
C -2.2155 -2.2335 -2.3879
C 0.0212 -1.1605 -2.8911
C -0.4447 0.2683 -3.2413
C 0.4799 1.1970 -2.4623
C 1.8453 0.4911 -2.5493
C 2.7754 1.0240 -1.5077
N 2.9548 0.4244 -0.3993
O 3.7756 1.1830 0.4522
C 1.5022 -1.0051 -2.4633
C 0.0296 -1.3388 0.4706
C 0.0737 -0.5920 1.6480
C 1.1305 -0.9375 2.6540
N 2.3873 -1.0782 2.1326
O 0.9004 -1.0843 3.8400
H -1.8575 1.3023 5.0624
H -2.8753 0.7270 3.7372
H -1.6145 -0.3228 4.4083
H 0.1273 1.1865 3.5866
H -0.4708 3.1273 2.0908
H -1.0017 3.3174 3.7652
H -2.1674 2.8960 2.5219
H -2.5991 1.3743 1.0537
H -2.6602 0.0642 -0.9906
H -0.3250 -2.8176 -1.6048
H -2.1067 -2.8779 -3.2601
H -2.7670 -1.3483 -2.7035
H -2.8189 -2.7560 -1.6467
H -0.0392 -1.7865 -3.7834
H -0.3136 0.4399 -4.3114
H -1.4961 0.4427 -3.0158
H 0.5042 2.2123 -2.8579
H 0.1738 1.2470 -1.4161
H 2.2774 0.7111 -3.5291
H 3.2371 1.9973 -1.6624
H 3.6465 0.7514 1.3042
H 1.6449 -1.3505 -1.4435
H 2.1672 -1.5925 -3.0952
H 0.7510 -2.1346 0.3322
H 3.0682 -1.5351 2.7137
H 2.5263 -1.0380 1.1333

Harmonic vibrations (cm^-1): 24, 41, 52, 62, 94, 99, 116, 120, 150, 152, 166, 179, 185, 212, 235, 238, 252, 259, 264, 277, 295, 321, 363, 373, 385, 403, 424, 439, 451, 463, 486, 503, 519, 554, 587, 603, 647, 658, 693, 711, 726, 731, 772, 781, 808, 833, 851, 880, 890, 920, 930, 935, 940, 949, 955, 973, 976, 981, 994, 1026, 1028, 1054, 1065, 1081, 1087, 1115, 1127, 1132, 1143, 1150, 1166, 1174, 1190, 1216, 1232, 1245, 1254, 1276, 1296, 1303, 1304, 1312, 1323, 1336, 1339, 1346, 1351, 1355, 1365, 1384, 1394, 1399, 1401, 1414, 1419, 1452, 1464, 1491, 1492, 1495, 1497, 1503, 1510, 1511, 1513, 1516, 1542, 1614, 1632, 1655, 1703, 1750, 3017, 3028, 3032, 3033, 3036, 3038, 3051, 3052, 3076, 3076, 3097, 3100, 3106, 3111, 3112, 3113, 3113, 3118, 3134, 3139, 3167, 3178, 3195, 3514, 3682, 3769
Zero-point energy: 1095 kJ/mol
Entropy at 298.15 K (vibrations below 60 cm^-1 counted as 60): 638.1 J/(mol K)
Rotational constants (GHz): 0.366, 0.233, 0.188

CC(C)c1ccc(C(F)(F)CCO)c(N)c1C(=O)OCO, C14H19F2NO4

40
CC(C)c1ccc(C(F)(F)CCO)c(N)c1C(=O)OCO C14H19F2NO4
C -1.4060 -2.1141 2.7136
C -1.5005 -1.8919 1.2048
C -2.9533 -1.9800 0.7364
C -0.8712 -0.5673 0.8143
C -1.5648 0.6041 1.0960
C -1.0577 1.8372 0.7208
C 0.1266 1.9475 0.0059
C 0.5019 3.3275 -0.4856
F 1.8639 3.4606 -0.5758
F 0.1324 4.2415 0.4644
C -0.1484 3.7482 -1.7909
C -0.1245 2.7319 -2.9243
O 1.1632 2.4747 -3.4371
C 0.8467 0.7842 -0.3186
N 1.9894 0.8639 -1.1144
C 0.3636 -0.4640 0.1475
C 1.2409 -1.6475 -0.0392
O 1.8996 -1.8773 -1.0374
O 1.3085 -2.4291 1.0446
C 2.1320 -3.6033 0.8759
O 3.4706 -3.2963 0.7724
H -1.9520 -1.3348 3.2468
H -1.8434 -3.0759 2.9832
H -0.3707 -2.0957 3.0472
H -0.9575 -2.6938 0.7099
H -3.5920 -1.2737 1.2656
H -3.3401 -2.9800 0.9311
H -3.0386 -1.7808 -0.3310
H -2.5126 0.5587 1.6115
H -1.6033 2.7373 0.9648
H 0.3312 4.6757 -2.1047
H -1.1903 3.9670 -1.5488
H -0.7136 3.1385 -3.7453
H -0.6103 1.8054 -2.6024
H 1.5798 1.8400 -2.8399
H 2.6082 1.6209 -0.8778
H 2.4472 -0.0199 -1.2691
H 1.9829 -4.1674 1.7886
H 1.7600 -4.1413 0.0049
H 3.6020 -2.9305 -0.1078

Harmonic vibrations (cm^-1): 32, 40, 49, 66, 71, 85, 100, 133, 152, 162, 174, 186, 218, 227, 246, 253, 262, 274, 300, 302, 330, 350, 371, 403, 406, 425, 436, 455, 486, 509, 521, 559, 588, 596, 619, 635, 657, 678, 703, 732, 758, 782, 828, 844, 858, 873, 888, 929, 936, 964, 976, 983, 991, 1011, 1070, 1079, 1101, 1107, 1125, 1131, 1142, 1154, 1171, 1193, 1209, 1228, 1282, 1289, 1297, 1303, 1313, 1314, 1340, 1349, 1383, 1393, 1401, 1420, 1421, 1422, 1451, 1457, 1466, 1475, 1493, 1497, 1510, 1511, 1513, 1520, 1527, 1617, 1633, 1656, 1733, 3017, 3034, 3039, 3051, 3073, 3090, 3093, 3107, 3113, 3117, 3122, 3130, 3176, 3196, 3212, 3554, 3669, 3700, 3805
Zero-point energy: 858 kJ/mol
Entropy at 298.15 K (vibrations below 60 cm^-1 counted as 60): 623.3 J/(mol K)
Rotational constants (GHz): 0.439, 0.206, 0.167

CC(C)c1ccc(/C=N/O)cc1, C10H13NO

25
CC(C)c1ccc(/C=N/O)cc1 C10H13NO
C -2.6220 -1.3310 1.1915
C -1.1883 -1.1330 1.6809
C -1.1624 -0.2622 2.9361
C -0.3084 -0.5609 0.5949
C -0.5689 0.6994 0.0420
C 0.2350 1.2283 -0.9526
C 1.3356 0.5054 -1.4276
C 2.2164 1.0200 -2.4750
N 2.0290 2.1726 -2.9920
O 2.9997 2.4302 -3.9673
C 1.6005 -0.7484 -0.8829
C 0.7860 -1.2730 0.1160
H -2.6521 -1.9626 0.3047
H -3.2295 -1.7956 1.9682
H -3.0787 -0.3736 0.9380
H -0.7802 -2.1129 1.9405
H -1.7521 -0.7204 3.7301
H -1.5842 0.7227 2.7320
H -0.1447 -0.1232 3.2980
H -1.4149 1.2747 0.3955
H 0.0222 2.2007 -1.3728
H 3.0449 0.4010 -2.8127
H 2.7609 3.3080 -4.2725
H 2.4491 -1.3171 -1.2413
H 1.0071 -2.2492 0.5284

Harmonic vibrations (cm^-1): 40, 52, 112, 114, 162, 219, 233, 263, 276, 282, 377, 399, 411, 432, 442, 502, 564, 593, 648, 752, 754, 846, 857, 884, 914, 932, 955, 974, 976, 987, 995, 1037, 1074, 1126, 1139, 1179, 1199, 1242, 1248, 1290, 1311, 1337, 1351, 1382, 1402, 1421, 1443, 1455, 1493, 1497, 1510, 1514, 1555, 1613, 1661, 1681, 3032, 3033, 3035, 3105, 3111, 3117, 3117, 3119, 3168, 3174, 3184, 3206, 3843
Zero-point energy: 552 kJ/mol
Entropy at 298.15 K (vibrations below 60 cm^-1 counted as 60): 450.6 J/(mol K)
Rotational constants (GHz): 2.933, 0.384, 0.366